Proton affinities of O=[N+]([O-])c1ccc(CO)cn1 (computed, gas phase, 298.15 K, ±2 kJ/mol)

ion formed: atom | proton affinity (kJ/mol)
O=[N+]([O-])c1ccc(CO)c[nH+]1: N | 895
O=[N+]([O-])c1ccc(C[OH2+])cn1: O | 737